## Bonds broken and formed, computed (isolated molecules, 298.15 K, bond dissociation enthalpies in kJ/mol, from a machine-learned potential, ±2 kJ/mol)

CC1CCN(N)CC1 + CCl (chloromethane) → CCC1CCN(N)CC1 + Cl (hydrogen chloride)
Broken: C-H in CC1CCN(N)CC1 427.0, C-Cl in CCl (chloromethane) 349.7
Formed: C-C in CCC1CCN(N)CC1 374.8, H-Cl in Cl (hydrogen chloride) 431.1
ΔH = 776.7 - 805.9 = -29.2 kJ/mol

NCCOCC(N)=O + Br (hydrogen bromide) → NCCBr + NC(=O)CO
Broken: C-O in NCCOCC(N)=O 366.7, Br-H in Br (hydrogen bromide) 364.7
Formed: C-Br in NCCBr 302.4, O-H in NC(=O)CO 442.2
ΔH = 731.4 - 744.6 = -13.2 kJ/mol

CN(C)c1cccc(CSC2CCc3ocnc32)c1 + ClCl (chlorine) → Cl (hydrogen chloride) + CN(C)c1ccc(Cl)c(CSC2CCc3ocnc32)c1
Broken: H-C in CN(C)c1cccc(CSC2CCc3ocnc32)c1 477.0, Cl-Cl in ClCl (chlorine) 242.0
Formed: H-Cl in Cl (hydrogen chloride) 431.1, C-Cl in CN(C)c1ccc(Cl)c(CSC2CCc3ocnc32)c1 412.9
ΔH = 719.0 - 844.0 = -125.0 kJ/mol

c1ccc(CN2CCNCC2)cc1 + Cl (hydrogen chloride) → ClC(c1ccccc1)N1CCNCC1 + [H][H] (hydrogen)
Broken: C-H in c1ccc(CN2CCNCC2)cc1 353.7, Cl-H in Cl (hydrogen chloride) 431.1
Formed: C-Cl in ClC(c1ccccc1)N1CCNCC1 305.4, H-H in [H][H] (hydrogen) 435.4
ΔH = 784.8 - 740.8 = 44.0 kJ/mol

COC(=O)NC(=O)NN(C)C + Cl (hydrogen chloride) → COC(=O)NC(=O)NN(C)CCl + [H][H] (hydrogen)
Broken: C-H in COC(=O)NC(=O)NN(C)C 399.1, Cl-H in Cl (hydrogen chloride) 431.1
Formed: C-Cl in COC(=O)NC(=O)NN(C)CCl 327.7, H-H in [H][H] (hydrogen) 435.4
ΔH = 830.2 - 763.1 = 67.1 kJ/mol